## Enthalpies of homolysis (calculated, gas phase, 298.15 K, ±2 kJ/mol)

### CSCC(C)CCN

bond: radicals formed | enthalpy of homolysis (kJ/mol)
- C-S: [CH3] (methyl radical) + CC(C[S])CCN | 302.5
- C-S: C[S] + [CH2]C(C)CCN | 306.1
- C-C: [CH2]SC + C[CH]CCN | 333.7
- C-C: CSC[CH]CCN + [CH3] (methyl radical) | 362.4
- C-C: C[CH]CSC + [CH2]CN | 360.8
- C-C: [CH2]C(C)CSC + [CH2]N | 342.0
- C-N: [CH2]CC(C)CSC + [NH2] (amino radical) | 354.8
- C-H: [CH2]SCC(C)CCN + [H] (hydrogen atom) | 390.2
- C-H: CS[CH]C(C)CCN + [H] (hydrogen atom) | 387.9
- C-H: CSC[C](C)CCN + [H] (hydrogen atom) | 399.0
- C-H: [CH2]C(CCN)CSC + [H] (hydrogen atom) | 425.1
- C-H: CSCC(C)[CH]CN + [H] (hydrogen atom) | 414.6
- C-H: CSCC(C)C[CH]N + [H] (hydrogen atom) | 384.0
- N-H: CSCC(C)CC[NH] + [H] (hydrogen atom) | 413.6

### CC(C)c1ccc([N+](=O)[O-])cc1

- C-C: [CH3] (methyl radical) + C[CH]c1ccc([N+](=O)[O-])cc1 | 317.1
- C-C: C[CH]C (isopropyl radical) + O=[N+]([O-])c1cc[c]cc1 | 426.8
- C-H: [CH2]C(C)c1ccc([N+](=O)[O-])cc1 + [H] (hydrogen atom) | 425.6
- C-H: C[C](C)c1ccc([N+](=O)[O-])cc1 + [H] (hydrogen atom) | 358.5
- C-H: CC(C)c1[c]cc([N+](=O)[O-])cc1 + [H] (hydrogen atom) | 471.6
- C-H: CC(C)c1c[c]c([N+](=O)[O-])cc1 + [H] (hydrogen atom) | 482.2
- C-N: CC(C)c1cc[c]cc1 + O=[N+][O-] | 311.8

### C#Cc1oc(C(=O)O)cc1Br

- C-C: [C]#C + O=C(O)c1cc(Br)[c]o1 | 619.3
- C-C: C#Cc1o[c]cc1Br + O=[C]O | 467.4
- C-O: C#Cc1oc([C]=O)cc1Br + [OH] (hydroxyl radical) | 456.4
- C-Br: C#Cc1[c]cc(C(=O)O)o1 + [Br] (bromine atom) | 363.0
- C-H: [C]#Cc1oc(C(=O)O)cc1Br + [H] (hydrogen atom) | 533.4
- O-H: C#Cc1oc(C([O])=O)cc1Br + [H] (hydrogen atom) | 465.1
- C-H: C#Cc1oc(C(=O)O)[c]c1Br + [H] (hydrogen atom) | 511.5

### C=CO (vinyl alcohol)

- C-O: [CH]=C (vinyl radical) + [OH] (hydroxyl radical) | 458.8
- C-H: [CH]=CO + [H] (hydrogen atom) | 473.3
- C-H: C=[C]O + [H] (hydrogen atom) | 457.5
- O-H: C=C[O] + [H] (hydrogen atom) | 357.9

### FC1CCCC(Br)C1

- C-F: [F] (fluorine atom) + BrC1C[CH]CCC1 | 480.3
- C-Br: FC1C[CH]CCC1 + [Br] (bromine atom) | 299.2
- C-H: F[C]1CCCC(Br)C1 + [H] (hydrogen atom) | 413.8
- C-H: FC1[CH]CCC(Br)C1 + [H] (hydrogen atom) | 420.0
- C-H: FC1C[CH]CC(Br)C1 + [H] (hydrogen atom) | 416.5
- C-H: FC1CC[CH]C(Br)C1 + [H] (hydrogen atom) | 404.8
- C-H: FC1CCC[C](Br)C1 + [H] (hydrogen atom) | 409.5
- C-H: FC1[CH]C(Br)CCC1 + [H] (hydrogen atom) | 410.4

### COC(=O)c1cscn1

- C-O: [CH3] (methyl radical) + [O]C(=O)c1cscn1 | 369.0
- C-O: C[O] (methoxy radical) + O=[C]c1cscn1 | 420.2
- C-C: CO[C]=O + [c]1cscn1 | 449.9
- C-H: [CH2]OC(=O)c1cscn1 + [H] (hydrogen atom) | 415.0
- C-H: COC(=O)c1[c]scn1 + [H] (hydrogen atom) | 503.0
- C-H: COC(=O)c1cs[c]n1 + [H] (hydrogen atom) | 467.6

### CC(C)(C)CC=CC[N+](=O)[O-]

- C-C: [CH3] (methyl radical) + C[C](C)CC=CC[N+](=O)[O-] | 366.4
- C-C: C[C](C)C (tert-butyl radical) + [CH2]C=CC[N+](=O)[O-] | 304.9
- C-C: [CH2]C(C)(C)C + [CH]=CC[N+](=O)[O-] | 431.0
- C-C: [CH]=CCC(C)(C)C + [CH2][N+](=O)[O-] | 425.4
- C-H: [CH2]C(C)(C)CC=CC[N+](=O)[O-] + [H] (hydrogen atom) | 427.2
- C-H: CC(C)(C)[CH]C=CC[N+](=O)[O-] + [H] (hydrogen atom) | 370.0
- C-H: CC(C)(C)C[C]=CC[N+](=O)[O-] + [H] (hydrogen atom) | 453.3
- C-H: CC(C)(C)CC=[C]C[N+](=O)[O-] + [H] (hydrogen atom) | 464.0
- C-H: CC(C)(C)CC=C[CH][N+](=O)[O-] + [H] (hydrogen atom) | 350.9
- C-N: [CH2]C=CCC(C)(C)C + O=[N+][O-] | 195.0

### CSC=CS

- C-S: [CH3] (methyl radical) + [S]C=CS | 256.0
- C-S: C[S] + [CH]=CS | 361.4
- C-S: [CH]=CSC + [SH] (sulfanyl radical) | 369.2
- C-H: [CH2]SC=CS + [H] (hydrogen atom) | 393.9
- C-H: CS[C]=CS + [H] (hydrogen atom) | 430.0
- C-H: CSC=[C]S + [H] (hydrogen atom) | 441.3
- S-H: CSC=C[S] + [H] (hydrogen atom) | 319.7